# Electron affinities of radicals (computed, gas phase, 298.15 K, ±1.9 kJ/mol)

| radical | anion | electron affinity (kJ/mol) |
| --- | --- | --- |
| COCN[CH]C#N | COCN[CH-]C#N | 112.6 |
| CC(O)[C](O)C(=O)O | CC(O)[C-](O)C(=O)O | 158.4 |
| NCCNC(=O)[CH]CO | NCCNC(=O)[CH-]CO | 184.5 |
| O=C(O)[C](F)Cl | O=C(O)[C-](F)Cl | 191.9 |
| COC[N]CC#N | COC[N-]CC#N | 193.6 |
| CC(C)C1=N[N]C=C1 | CC(C)c1cc[n-]n1 | 272.7 |
| NCC[N]C(=O)CCO | NCC[N-]C(=O)CCO | 304.9 |
| [O]C(=O)C(F)Cl | O=C([O-])C(F)Cl | 404.8 |
| CC(O)C(O)C([O])=O | CC(O)C(O)C(=O)[O-] | 426.1 |